Reaction thermochemistry, calculated (isolated molecules, 298.15 K, ±3 kJ/mol):

reaction: type | heat of reaction (kJ/mol)
NC(=O)C(O)C(=O)OCCO + methane, C -> CC(=O)OCCO + NC(=O)CO: exchange of groups with methane | 26.7
NC(=O)C(O)C(=O)OCCO + methane, C -> ethanol, CCO + COC(=O)C(O)C(N)=O: exchange of groups with methane | 35.2
NC(=O)C(O)C(=O)OCCO + chlorine, ClCl -> NC(=O)C(O)C(=O)OCC(O)Cl + hydrogen chloride, Cl: chlorination of a saturated carbon | -130.1
NC(=O)C(O)C(=O)OCCO -> C=COC(=O)C(O)C(N)=O + water, O: loss of water | 52.5
NC(=O)C(O)C(=O)OCCc1ccccc1 + water, O -> NC(=O)C(O)C(=O)O + (2-hydroxyethyl)benzene, OCCc1ccccc1: hydrolysis of the C(=O)-O bond | 2.7
NC(=O)C(O)C(=O)OCCc1ccccc1 + methane, C -> CCOC(=O)C(O)C(N)=O + toluene, Cc1ccccc1: exchange of groups with methane | 14.5
NC(=O)C(O)C(=O)OCCc1ccccc1 + chlorine, ClCl -> NC(=O)C(O)(Cl)C(=O)OCCc1ccccc1 + hydrogen chloride, Cl: chlorination of a saturated carbon | -112.1
NC(=O)C(O)C(=O)OCCc1ccccc1 + nitric acid, O[N+](=O)[O-] -> NC(=O)C(O)C(=O)OCCc1cccc([N+](=O)[O-])c1 + water, O: nitration of the aromatic ring with nitric acid | -137.7
NC(=O)C(O)C(=O)OCCl + water, O -> NC(=O)C(O)C(=O)OCO + hydrogen chloride, Cl: exchange of chlorine for hydroxyl | -10.7
NC(=O)C(O)C(=O)OCCl + methane, C -> CC(O)C(=O)OCCl + formamide, NC=O: exchange of groups with methane | 29.0
NC(=O)C(O)C(=O)OCCl + water, O -> ammonia, N + O=C(O)C(O)C(=O)OCCl: hydrolysis of the C(=O)-N bond | 23.1
NC(=O)C(O)C(=O)OCCl + chlorine, ClCl -> NC(=O)C(O)C(=O)OC(Cl)Cl + hydrogen chloride, Cl: chlorination of a saturated carbon | -102.2
NC(=O)C(O)C(=O)OCS + methane, C -> CC(O)C(N)=O + O=COCS: exchange of groups with methane | 29.7
NC(=O)C(O)C(=O)OCS + methane, C -> CC(O)C(=O)OCS + formamide, NC=O: exchange of groups with methane | 28.7
NC(=O)C(O)C(=O)OCS + water, O -> NC(=O)C(O)C(=O)O + OCS: hydrolysis of the C(=O)-O bond | -4.9
NC(=O)C(O)C(=O)OCS + water, O -> ammonia, N + O=C(O)C(O)C(=O)OCS: hydrolysis of the C(=O)-N bond | 21.3
NC(=O)C(O)C(=O)OCc1ccccc1 + chlorine, ClCl -> NC(=O)C(O)(Cl)C(=O)OCc1ccccc1 + hydrogen chloride, Cl: chlorination of a saturated carbon | -106.3
NC(=O)C(O)C(=O)OCc1ccccc1 + water, O -> NC(=O)C(O)C(=O)O + benzyl alcohol, OCc1ccccc1: hydrolysis of the C(=O)-O bond | 3.8
NC(=O)C(O)C(=O)OCc1ccccc1 + chlorine, ClCl -> NC(=O)C(O)C(=O)OCc1ccc(Cl)cc1 + hydrogen chloride, Cl: chlorination of the aromatic ring | -123.2
NC(=O)C(O)C(=O)OCc1ccccc1 + chlorine, ClCl -> NC(=O)C(O)C(=O)OC(Cl)c1ccccc1 + hydrogen chloride, Cl: chlorination of a saturated carbon | -119.0
NC(=O)COC(=O)C(O)C=O + water, O -> NC(=O)CO + O=CC(O)C(=O)O: hydrolysis of the C(=O)-O bond | 8.0
NC(=O)COC(=O)C(O)C=O + chlorine, ClCl -> NC(=O)COC(=O)C(O)(Cl)C=O + hydrogen chloride, Cl: chlorination of a saturated carbon | -119.6
NC(=O)COC(=O)C(O)C=O + chlorine, ClCl -> NC(=O)C(Cl)OC(=O)C(O)C=O + hydrogen chloride, Cl: chlorination of a saturated carbon | -104.2
NC(=O)COC(=O)C(O)C=O + methylamine, CN -> CN=CC(O)C(=O)OCC(N)=O + water, O: imine formation with methylamine | -33.3